**Computed isomers (isolated molecules, 298.15 K)**

C9H12O2 (±0.5 kcal/mol):

isomer,relative enthalpy (kcal/mol)
C=C(C)/C=C/C(=C)CC(=O)O,0.0
C=CC[C@H](CC#CC)C(=O)O,19.5
C=C(C)CC=C=CCC(=O)O,19.7
CC#C[C@H](O)C(=O)CC1CC1,46.7

C11H14N2O2 (±0.2 kcal/mol):

isomer,relative enthalpy (kcal/mol)
COc1ccc(/C=N/C(=O)CCN)cc1,0.0
COc1ccc(/C=N\C(=O)CCN)cc1,2.3

C12H13N (±0.2 kcal/mol):

isomer,relative enthalpy (kcal/mol)
CC(C)/C=C/c1ccc(C#N)cc1,0.0
CC(C)/C=C\c1ccc(C#N)cc1,2.1

C9H12O2 (±0.2 kcal/mol):

isomer,relative enthalpy (kcal/mol)
C=C/C=C/[C@H]1C[C@H]1OC(C)=O,0.0
C=C/C=C/[C@H]1C[C@@H]1OC(C)=O,0.3
C=C/C=C\[C@H]1C[C@H]1OC(C)=O,1.3
C=C/C=C\[C@H]1C[C@@H]1OC(C)=O,1.9

C10H20N2O3 (±0.2 kcal/mol):

isomer,relative enthalpy (kcal/mol)
N[C@]12COCN[C@H]1C[C@@H](O)CCC[C@H]2O,0.0
N[C@]12COCN[C@H]1C[C@H](O)CCC[C@@H]2O,1.1
N[C@]12COCN[C@H]1C[C@@H](O)CCC[C@@H]2O,1.4
N[C@]12COCN[C@H]1C[C@H](O)CCC[C@H]2O,5.2

C12H20N7OPS (±0.3 kcal/mol):

isomer,relative enthalpy (kcal/mol)
CP(C)[C@]12CCC[C@H]1[C@@H](/N=N/CN(C=O)c1nnsn1)[C@H]2N,0.0
CP(C)[C@]12CCC[C@@H]1[C@H](/N=N/CN(C=O)c1nnsn1)[C@H]2N,28.7